**Geometry and vibrations, calculated (isolated molecules, Å, at the energy minimum)**

**CN(C)c1ccc2c(/N=C\c3ccccc3)cncc2c1, C18H17N3**

38
C18H17N3
C -1.3400 -1.1913 0.2750
H -4.3847 0.0686 0.0818
H -0.9899 1.0187 1.4117
C 1.0568 -1.2996 -0.0521
C -1.1669 -1.9440 1.4152
H -2.0253 -2.2292 2.0093
C 0.8751 0.1575 -2.4147
H -0.6956 2.3389 3.4626
C -1.6754 1.9622 3.2061
H 2.0613 -2.3942 1.5237
C -4.0249 1.7588 3.6918
H 3.1666 -1.3610 -0.4040
C 2.2250 -0.9972 -0.7865
C -4.1951 1.0291 2.5218
N 3.3015 0.1028 -2.6664
N -2.6215 -0.8411 -0.1843
C 2.1615 -0.2599 -1.9574
C 4.5439 -0.5239 -2.2689
H -4.8744 1.9673 4.3260
C -3.1051 0.7293 1.7018
H 4.7712 -0.2862 -1.2316
C -0.2652 -0.1293 -1.7144
H 0.7878 0.7149 -3.3339
C -3.3763 -0.0518 0.4757
H 4.5224 -1.6157 -2.3776
N 0.0417 -2.3714 1.8558
H -5.1799 0.6773 2.2418
C -1.8399 1.2144 2.0487
C 1.1021 -2.0511 1.1511
H 2.5089 1.1802 -4.2892
C 3.1690 0.3397 -4.0924
H 2.7911 -0.5359 -4.6330
C -0.2049 -0.8665 -0.5093
H -2.6251 2.8002 4.9411
H -1.2268 0.1953 -2.0862
H 4.1470 0.5965 -4.4898
H 5.3461 -0.1280 -2.8853
C -2.7621 2.2257 4.0360

Vibrational wavenumbers, cm⁻¹: 18, 28, 32, 56, 75, 108, 136, 155, 179, 197, 201, 234, 268, 281, 327, 365, 366, 408, 429, 448, 465, 486, 502, 518, 554, 568, 591, 621, 627, 664, 691, 704, 718, 738, 764, 782, 834, 844, 849, 859, 863, 900, 917, 930, 939, 973, 979, 988, 992, 1010, 1016, 1049, 1072, 1085, 1107, 1129, 1136, 1158, 1175, 1185, 1193, 1203, 1222, 1225, 1272, 1281, 1298, 1324, 1333, 1357, 1384, 1397, 1421, 1430, 1446, 1456, 1470, 1486, 1489, 1498, 1508, 1516, 1530, 1535, 1550, 1608, 1617, 1627, 1648, 1670, 1691, 2978, 2992, 3089, 3098, 3102, 3136, 3144, 3147, 3173, 3180, 3186, 3197, 3197, 3206, 3209, 3213, 3224
Zero-point energy: 195.1 kcal/mol
Entropy at 298.15 K (vibrations below 60 cm^-1 counted as 60): 566.4 J/(mol K)
Rotational constants (GHz): 0.683, 0.155, 0.151

**CN(C)c1ccc2cccc(/C=N\c3ccncc3C(N)=O)c2n1, C18H17N5O**

41
C18H17N5O
C 2.1531 1.7407 -0.5252
H -0.9940 -0.4760 2.1435
C -0.8439 -0.2347 -2.3092
N 0.9073 -1.2943 1.9772
N -2.3157 1.0267 -0.8330
C -3.0343 -1.5858 0.5212
H 2.5187 -1.8155 3.2529
C -0.1906 2.3416 -0.7871
C 3.1072 0.8350 0.0089
H -4.5271 -0.6807 1.5304
H 4.1560 0.9730 -0.2206
C -1.7131 -0.1832 -1.2181
C -2.0496 -1.3939 -0.5962
H 1.8257 4.5505 -2.4132
N -0.5511 -2.6063 -2.0627
H -0.5946 0.6668 -2.8498
O -3.1194 -2.6586 1.1018
C -1.6431 2.1027 -0.6728
H 0.3897 -1.4968 -3.5194
H 3.5600 3.0032 -1.5501
C 0.7956 1.4933 -0.2061
C 2.5130 2.8385 -1.3294
N 0.3974 0.5033 0.6267
H 3.4305 -0.8724 1.2187
C 1.3100 -0.3157 1.1291
C 0.2007 3.4408 -1.5297
H -0.9474 -2.2397 2.2725
H -1.6572 -3.4840 -0.5580
H -0.3769 -1.2368 3.6223
H 1.2722 -3.0429 3.0017
C -1.4188 -2.5533 -1.0540
H 2.4338 -2.7178 1.7249
C -0.4326 -1.3163 2.5343
H -0.5612 4.0984 -1.9301
C 1.5518 3.6958 -1.8126
C 2.7064 -0.1885 0.8068
C 1.8429 -2.2571 2.5149
C -0.2955 -1.4488 -2.6827
H -3.7478 0.3287 0.3170
N -3.8182 -0.5329 0.8359
H -2.2401 2.9929 -0.4806

Vibrational wavenumbers, cm⁻¹: 22, 32, 50, 61, 74, 87, 92, 121, 126, 155, 166, 202, 206, 211, 241, 267, 281, 320, 345, 365, 376, 395, 413, 420, 439, 461, 492, 512, 530, 534, 541, 562, 577, 619, 635, 674, 676, 687, 716, 737, 756, 771, 780, 812, 819, 837, 839, 857, 880, 905, 926, 960, 970, 979, 990, 1004, 1007, 1068, 1075, 1092, 1095, 1132, 1135, 1146, 1166, 1173, 1183, 1193, 1208, 1234, 1254, 1259, 1268, 1278, 1307, 1350, 1371, 1386, 1413, 1416, 1434, 1442, 1449, 1463, 1482, 1505, 1508, 1510, 1517, 1523, 1532, 1577, 1596, 1603, 1615, 1628, 1644, 1662, 1684, 1734, 3010, 3025, 3091, 3099, 3100, 3141, 3167, 3172, 3175, 3179, 3180, 3199, 3205, 3208, 3230, 3517, 3704
Zero-point energy: 204.7 kcal/mol
Entropy at 298.15 K (vibrations below 60 cm^-1 counted as 60): 620.2 J/(mol K)
Rotational constants (GHz): 0.353, 0.236, 0.188

**CN(C)c1ccc2nc(B(O)O)nnc2c1F, C9H10BFN4O2**

27
C9H10BFN4O2
C 0.8477 -1.0674 -0.7974
H -2.5978 2.8435 3.9265
F 1.3346 -1.3301 1.5021
B -3.0454 3.1978 2.1069
C -2.0279 2.0963 1.5923
H 2.4585 -3.9672 -0.9517
C 0.6395 -0.7419 0.5250
H 2.9508 -2.8078 0.2947
C 2.7261 -1.6822 -2.1946
H 3.0552 -2.5546 -2.7564
O -3.1810 3.4260 3.4300
H 3.5913 -1.2575 -1.6719
O -3.7732 3.9089 1.2174
C 0.0936 -0.3335 -1.7707
H -1.3625 1.1748 -2.1963
N -1.9054 1.8940 0.2887
C -0.3039 0.2423 0.9108
H 2.3540 -0.9415 -2.8959
C 2.1258 -3.1226 -0.3500
N 1.6831 -2.0821 -1.2625
N -1.3334 1.4288 2.5606
H -3.5651 3.6324 0.3207
H 1.2986 -3.4478 0.2728
C -1.0215 0.9486 -0.0803
H 0.2322 -0.6070 -2.8070
N -0.4758 0.5068 2.2307
C -0.7982 0.6431 -1.4446

Vibrational wavenumbers, cm⁻¹: 43, 58, 74, 94, 99, 151, 177, 204, 237, 252, 260, 292, 299, 332, 360, 379, 419, 435, 480, 505, 558, 567, 574, 600, 618, 625, 662, 682, 724, 751, 774, 822, 862, 903, 963, 990, 1020, 1044, 1069, 1077, 1084, 1108, 1127, 1172, 1185, 1214, 1227, 1276, 1287, 1348, 1381, 1403, 1452, 1457, 1465, 1486, 1492, 1502, 1505, 1513, 1518, 1536, 1557, 1604, 1667, 2989, 3015, 3091, 3093, 3148, 3153, 3198, 3216, 3813, 3831
Zero-point energy: 126.0 kcal/mol
Entropy at 298.15 K (vibrations below 60 cm^-1 counted as 60): 513.5 J/(mol K)
Rotational constants (GHz): 1.384, 0.233, 0.203